Bond dissociation enthalpies, calculated (isolated molecules, 298.15 K, some bonds left out, ±0.4 kcal/mol)

**CC(=S)C(C)C**

bond: radicals formed, bond dissociation enthalpy (kcal/mol)
C-H: [CH2]C(C)C(C)=S + hydrogen atom ([H]), 101.7
C-C: methyl radical ([CH3]) + CC(C)[C]=S, 84.1
C-H: [CH2]C(=S)C(C)C + hydrogen atom ([H]), 83.1
C-C: C[C]=S + isopropyl radical (C[CH]C), 82.0
C-H: C[C](C)C(C)=S + hydrogen atom ([H]), 78.3
C-C: C[CH]C(C)=S + methyl radical ([CH3]), 69.1

**CC(=S)C(F)(F)F**

C-F: CC(=S)[C](F)F + fluorine atom ([F]), 127.2
C-C: methyl radical ([CH3]) + FC(F)(F)[C]=S, 88.6
C-C: C[C]=S + F[C](F)F, 86.6
C-H: [CH2]C(=S)C(F)(F)F + hydrogen atom ([H]), 82.3

**CC(=S)C(F)F**

C-H: CC(=S)[C](F)F + hydrogen atom ([H]), 104.7
C-C: methyl radical ([CH3]) + FC(F)[C]=S, 89.0
C-C: C[C]=S + F[CH]F, 85.1
C-H: [CH2]C(=S)C(F)F + hydrogen atom ([H]), 83.7

**CC(=S)C1CC1**

C-H: CC(=S)C1[CH]C1 + hydrogen atom ([H]), 110.5
C-C: C[C]=S + [CH]1CC1, 96.7
C-H: CC(=S)[C]1CC1 + hydrogen atom ([H]), 93.8
C-H: [CH2]C(=S)C1CC1 + hydrogen atom ([H]), 85.1
C-C: methyl radical ([CH3]) + S=[C]C1CC1, 84.4

**CC(=S)C=O**

C-H: [CH2]C(=S)C=O + hydrogen atom ([H]), 83.6
C-C: methyl radical ([CH3]) + O=C[C]=S, 83.0
C-C: C[C]=S + formyl radical ([CH]=O), 76.9

**CC(=S)CCO**

O-H: CC(=S)CC[O] + hydrogen atom ([H]), 105.5
C-O: [CH2]CC(C)=S + hydroxyl radical ([OH]), 94.9
C-H: CC(=S)C[CH]O + hydrogen atom ([H]), 92.6
C-C: C[C]=S + [CH2]CO, 84.7
C-H: CC(=S)[CH]CO + hydrogen atom ([H]), 83.8
C-H: [CH2]C(=S)CCO + hydrogen atom ([H]), 83.8
C-C: methyl radical ([CH3]) + OCC[C]=S, 83.6
C-C: [CH2]C(C)=S + [CH2]O, 69.2